## Conformers (calculated, isolated molecules, atoms numbered as in the SMILES, hydrogens last, ±0.1 kcal/mol)

### CC(=O)N[C@H]1[C@H]2[C@@H](N[C@@H]3CCCC[C@@]31B(O)O)OCCC[C@H]2C=O

| conformer | shape | energy above the lowest (kcal/mol) |
| --- | --- | --- |
| 1 | C1-C2-N4-C5 -177°; C2-N4-C5-C6 126°; C13-C14-B15-O16 -38°; C14-B15-O16-H42 3°; C14-B15-O17-H43 5°; N4 on C5 equatorial; C22 on C6 equatorial; O18 on C7 axial; C10 on C9 axial; C13 on C14 equatorial; B15 on C14 axial; N8 on C9 equatorial; B15 on C14 equatorial; C5 on C14 axial; hydrogen bond N4-H···O24 2.16 Å; hydrogen bond O17-H···N8 1.93 Å | 0.00 |
| 2 | C1-C2-N4-C5 -177°; C2-N4-C5-C6 121°; C13-C14-B15-O16 -28°; C14-B15-O16-H42 -178°; C14-B15-O17-H43 -9° | 8.67 |
| 3 | C1-C2-N4-C5 176°; C2-N4-C5-C6 115°; C13-C14-B15-O16 103°; C14-B15-O16-H42 6°; C14-B15-O17-H43 176°; hydrogen bond N4-H···O17 2.18 Å | 9.16 |
| 4 | C1-C2-N4-C5 178°; C2-N4-C5-C6 -72°; C13-C14-B15-O16 -45°; C14-B15-O16-H42 176°; C14-B15-O17-H43 173° | 15.00 |

### CC(=O)N[C@H]1[C@H]2C[C@@](F)(Cl)[C@@H]2N[C@]1(O)Oc1nnn[nH]1

| conformer | shape | energy above the lowest (kcal/mol) |
| --- | --- | --- |
| 1 | C1-C2-N4-C5 172°; C2-N4-C5-C6 78°; N12-C13-O14-H31 -169°; N12-C13-O15-C16 171°; C13-O15-C16-N17 -10°; hydrogen bond O14-H···N17 1.89 Å | 0.00 |
| 2 | C1-C2-N4-C5 174°; C2-N4-C5-C6 76°; N12-C13-O14-H31 -169°; N12-C13-O15-C16 171°; C13-O15-C16-N17 -11°; hydrogen bond O14-H···N17 1.87 Å | 0.03 |
| 3 | C1-C2-N4-C5 171°; C2-N4-C5-C6 78°; N12-C13-O14-H31 -169°; N12-C13-O15-C16 171°; C13-O15-C16-N17 -12°; hydrogen bond O14-H···N17 1.88 Å | 0.16 |
| 4 | C1-C2-N4-C5 -168°; C2-N4-C5-C6 178°; N12-C13-O14-H31 169°; N12-C13-O15-C16 -58°; C13-O15-C16-N17 -108°; hydrogen bond O14-H···O3 1.83 Å | 2.26 |
| 5 | C1-C2-N4-C5 -172°; C2-N4-C5-C6 177°; N12-C13-O14-H31 170°; N12-C13-O15-C16 55°; C13-O15-C16-N17 3°; hydrogen bond O14-H···O3 1.88 Å | 2.26 |

### CC(=O)N[C@H]1[C@H]2C[C@@](F)(Cl)[C@@H]2N[C@@]1(O)Oc1nnn[nH]1

| conformer | shape | energy above the lowest (kcal/mol) |
| --- | --- | --- |
| 1 | C1-C2-N4-C5 173°; C2-N4-C5-C6 75°; N12-C13-O14-H31 34°; N12-C13-O15-C16 -69°; C13-O15-C16-N17 14° | 0.00 |
| 2 | C1-C2-N4-C5 -177°; C2-N4-C5-C6 -39°; N12-C13-O14-H31 174°; N12-C13-O15-C16 -171°; C13-O15-C16-N17 8°; hydrogen bond O14-H···N17 1.97 Å | 0.30 |
| 3 | C1-C2-N4-C5 178°; C2-N4-C5-C6 -178°; N12-C13-O14-H31 -171°; N12-C13-O15-C16 -70°; C13-O15-C16-N17 68°; hydrogen bond N12-H···N17 2.23 Å; hydrogen bond O14-H···O3 2.04 Å | 0.37 |
| 4 | C1-C2-N4-C5 -176°; C2-N4-C5-C6 164°; N12-C13-O14-H31 176°; N12-C13-O15-C16 57°; C13-O15-C16-N17 -35° | 0.80 |
| 5 | C1-C2-N4-C5 -14°; C2-N4-C5-C6 135°; N12-C13-O14-H31 176°; N12-C13-O15-C16 -177°; C13-O15-C16-N17 14°; hydrogen bond O14-H···N17 1.97 Å | 1.12 |

### CC(=O)N[C@H]1[C@H]2CCNCC[C@H]21

| conformer | shape | energy above the lowest (kcal/mol) |
| --- | --- | --- |
| 1 | C1-C2-N4-C5 175°; C2-N4-C5-C6 76° | 0.00 |
| 2 | C1-C2-N4-C5 177°; C2-N4-C5-C6 74° | 0.58 |
| 3 | C1-C2-N4-C5 -7°; C2-N4-C5-C6 83° | 0.92 |
| 4 | C1-C2-N4-C5 6°; C2-N4-C5-C6 -144° | 1.69 |
| 5 | C1-C2-N4-C5 -173°; C2-N4-C5-C6 -147° | 2.97 |

### CC(=O)N[C@H]1[C@H]2CNCN[C@@H]2CC[C@@H]1P(C)C

| conformer | shape | energy above the lowest (kcal/mol) |
| --- | --- | --- |
| 1 | C1-C2-N4-C5 177°; C2-N4-C5-C6 102°; C13-C14-P15-C16 176° | 0.00 |
| 2 | C1-C2-N4-C5 175°; C2-N4-C5-C6 101°; C13-C14-P15-C16 76° | 0.03 |
| 3 | C1-C2-N4-C5 180°; C2-N4-C5-C6 100°; C13-C14-P15-C16 -69° | 0.30 |
| 4 | C1-C2-N4-C5 172°; C2-N4-C5-C6 98°; C13-C14-P15-C16 58° | 1.12 |
| 5 | C1-C2-N4-C5 -174°; C2-N4-C5-C6 -72°; C13-C14-P15-C16 160° | 2.01 |

### CC(=O)N[C@H]1[C@H]2CO[C@H](C#N)CC[C@@H]2[C@H]1/N=N/c1ccccc1

| conformer | shape | energy above the lowest (kcal/mol) |
| --- | --- | --- |
| 1 | C1-C2-N4-C5 169°; C2-N4-C5-C6 85°; C14-C15-N16-N17 -30°; N16-N17-C18-C19 -171° | 0.00 |
| 2 | C1-C2-N4-C5 172°; C2-N4-C5-C6 83°; C14-C15-N16-N17 -117°; N16-N17-C18-C19 169° | 1.63 |
| 3 | C1-C2-N4-C5 171°; C2-N4-C5-C6 83°; C14-C15-N16-N17 -114°; N16-N17-C18-C19 -9° | 1.65 |
| 4 | C1-C2-N4-C5 172°; C2-N4-C5-C6 88°; C14-C15-N16-N17 -116°; N16-N17-C18-C19 174° | 3.07 |